# Computed geometry (isolated molecules, Å, at the energy minimum)

## O=C(NCCCc1cnsc1)[C@H]1C[C@@H]2CCN[C@H]2S1, C13H19N3OS2

38
O=C(NCCCc1cnsc1)[C@H]1C[C@@H]2CCN[C@H]2S1
H 1.6125 3.4774 1.9537
H -1.0738 -0.0308 3.1796
C -2.1567 -0.1129 -0.0659
H -2.8818 0.5807 1.7707
H -1.6860 -1.2759 -4.0654
H -3.2201 -0.1634 -2.4964
C -1.9146 0.5904 1.2724
C 2.0935 -1.1780 -1.2852
H -0.7573 -2.8091 -0.7543
C 0.2350 -2.3887 -0.7823
N 2.5587 -1.7545 -0.1940
H 2.3220 -0.5623 2.1841
C 0.2170 1.9826 1.9784
C 1.7903 0.3475 2.4468
C -2.1543 0.0699 -2.5050
C -1.3872 -1.1409 -3.0245
C 0.7660 -1.5011 -1.6833
C 0.1326 -0.9979 -2.9512
H -1.7149 -2.0308 -2.4910
H 0.4141 0.0487 -3.0976
H 1.6657 0.3876 3.5309
N -1.7700 0.5276 -1.1836
H -1.9979 0.9116 -3.1794
H 2.7384 -0.4909 -1.8182
C 2.5218 1.6045 1.9230
N 1.4539 2.5775 1.5250
H 0.0294 2.1619 3.0441
S 1.3879 -2.7379 0.4152
H 0.5817 -1.5465 -3.7820
S -1.3506 2.3432 1.1233
H 0.6106 0.3751 0.6756
O -2.6950 -1.2127 -0.0774
H 3.1183 1.3542 1.0464
H 3.1877 2.0306 2.6734
H -1.3668 1.4433 -1.0606
C 0.4474 0.5057 1.7524
H -0.8993 -1.2238 1.8844
C -0.8581 -0.1620 2.1178

Rotational constants (GHz): 0.393, 0.323, 0.229

## O=C(NCCCc1cnsc1)[C@H]1C[C@@H]2CCN[C@@H]2S1, C13H19N3OS2

38
O=C(NCCCc1cnsc1)[C@H]1C[C@@H]2CCN[C@@H]2S1
C -0.0528 1.3551 0.1912
H -4.4846 1.3631 1.3250
H 2.5392 1.0583 0.6409
C 0.8476 0.3056 -0.4416
H 2.7659 -2.8693 -3.0726
H -0.0450 0.3197 1.9204
C 2.6003 -1.7148 -0.0226
O -0.4265 2.3126 -0.4719
C 3.1583 -0.4709 -0.7439
H -3.4261 -1.4378 1.7323
H 2.4930 1.5809 -1.0476
N -0.3496 1.1812 1.4944
H -2.6191 0.6082 2.9275
H -2.5275 1.0478 -1.6888
C -3.0753 0.1966 0.2657
H 4.1035 -0.9394 -2.6447
H 1.3255 -2.1109 -2.3645
H 2.2683 -3.6137 -0.7277
C -2.6388 1.5606 2.3914
H 2.5553 -0.1210 -2.8293
H 0.5170 0.2118 -1.4760
S -2.4630 -1.4063 -1.5730
S 0.8194 -1.3244 0.3637
C -3.1434 -1.1468 0.7289
N 2.7879 -2.7812 -0.9698
H -0.7769 2.2706 3.2021
H -3.2748 2.3020 0.4717
H 3.0838 -1.9451 0.9227
C 2.4116 -2.2282 -2.2687
N -2.8447 -2.1007 -0.1317
C 2.3144 0.7384 -0.3788
C -2.6973 0.1942 -1.0524
C -1.2169 2.0829 2.2221
H -3.1693 2.2669 3.0336
C -3.4207 1.4100 1.0823
H 4.1921 -0.3157 -0.4388
C 3.0965 -0.8612 -2.2410
H -1.2272 3.0212 1.6698

Rotational constants (GHz): 0.519, 0.245, 0.200

## O=C(NCCO)[C@H](Oc1noc(O)n1)C(=O)OCC(F)(F)F, C9H10F3N3O7

32
O=C(NCCO)[C@H](Oc1noc(O)n1)C(=O)OCC(F)(F)F
N -3.5516 0.5634 -0.1146
H -0.1902 -0.0456 1.7481
C -2.2917 0.6273 0.4053
C 0.7605 -1.3350 0.3153
H 1.8430 -3.4912 -0.3089
O -0.5734 -3.7194 -2.5583
O -5.2931 2.0831 0.3029
C 2.1007 2.7827 0.5627
C 0.5649 1.1183 0.1089
H 1.3585 -4.4921 -2.5220
N 0.1076 -2.3926 -0.1936
H -0.8552 -2.2793 -0.4627
C 2.8454 3.3411 1.7492
C -0.1132 -0.1269 0.6639
O 0.4312 1.5147 -1.0144
H 0.3548 -4.4555 -0.2642
F 3.5860 4.3794 1.3453
C -4.0713 1.6157 0.4347
H 1.4503 3.5519 0.1534
H 1.2495 -2.7181 -2.5926
F 2.0167 3.7739 2.6973
O -3.2767 2.3111 1.2295
C 0.7937 -3.6211 -2.1806
O 1.9562 -1.2785 0.5367
H 2.8165 2.4643 -0.1922
H -5.7626 1.4988 -0.3019
H -0.6501 -3.5556 -3.4986
N -2.0347 1.6214 1.2108
C 0.8206 -3.5588 -0.6719
O 1.3455 1.6772 1.0354
F 3.6606 2.4446 2.2970
O -1.3984 -0.2992 0.0804

Rotational constants (GHz): 0.261, 0.185, 0.117

## O=C(NCCO)[C@H]1CCC[C@@H]1O, C8H15NO3

27
O=C(NCCO)[C@H]1CCC[C@@H]1O
H -2.8227 -1.3965 1.0569
O -3.8586 -0.0946 -0.1870
H -3.1450 0.5039 -0.4560
C -0.5899 0.1281 -0.7678
C 1.1891 1.9525 -0.4206
H 2.1457 -1.9864 1.1579
N -0.8810 -1.1863 -0.7102
O -1.4393 0.9919 -0.9648
C 2.0448 2.0756 0.8559
H 1.7419 2.3056 -1.2890
H 1.4104 2.3157 1.7103
H 2.7987 2.8561 0.7819
C 2.6460 0.6844 1.0409
H 3.4510 0.5104 0.3233
H -4.0713 -2.0836 0.0131
C -2.2069 -1.7299 -0.9704
H 1.4181 0.0310 -1.4223
C 1.4751 -0.2139 0.6781
H -2.0953 -2.8130 -0.9849
H 3.0298 0.5002 2.0444
C -3.2678 -1.3476 0.0558
H -2.5467 -1.4087 -1.9565
H 0.2683 2.5269 -0.3669
C 0.8805 0.4520 -0.5689
H -0.1192 -1.8137 -0.5077
H 0.7368 -0.1965 1.4885
O 1.8076 -1.5635 0.3659

Rotational constants (GHz): 1.720, 0.535, 0.456

## O=C(NCCO)N1CSCC[C@H]1O, C7H14N2O3S

27
O=C(NCCO)N1CSCC[C@H]1O
H -1.4434 -1.5937 1.2785
C 0.4163 -1.2357 3.3615
H 0.7250 -1.0875 4.3943
C -0.2693 2.0961 -3.0068
H -1.3908 1.3238 -0.6270
H 0.0632 -2.2604 3.2504
H 1.8958 0.0850 2.5515
H -1.9699 0.0585 0.9454
O 0.7013 -0.7427 -1.6060
C 1.2068 -1.1248 0.9423
N 0.0573 -0.3164 0.5515
O -0.7181 3.2100 -2.2417
H 2.3965 -1.6113 2.6153
C -0.0689 -0.1894 -0.8315
H -0.9014 0.0642 -3.2437
C -1.1548 -0.5409 1.3338
O 0.9839 -2.5012 0.7097
N -1.1087 0.5906 -1.2565
C 1.5609 -0.9422 2.4073
H 0.7604 1.8348 -2.7553
H 2.0354 -0.7777 0.3288
H -0.0569 3.9011 -2.2839
S -0.9567 -0.0991 3.0651
C -1.1794 0.9393 -2.6629
H 0.9553 -2.5965 -0.2488
H -2.2093 1.2074 -2.8942
H -0.3306 2.3082 -4.0773

Rotational constants (GHz): 1.268, 0.390, 0.335

## O=C(NCCO)c1ncno1, C5H7N3O3

18
O=C(NCCO)c1ncno1
O 0.3589 -1.2038 -2.8954
O -1.0156 -1.2696 -0.4519
H -0.3750 0.5803 4.6493
H 1.9718 -0.4153 -1.8474
H 0.8047 1.9099 -1.7840
C 1.1222 -0.1045 -2.4655
O -1.3073 -1.3101 2.3009
N -0.1749 0.5728 2.4946
H 1.5187 0.3624 -3.3666
H -0.6739 1.0198 -2.1657
C -0.6501 -0.3309 1.6937
C 0.3131 0.9425 -1.7068
C -0.5843 0.0941 3.7130
C -0.5256 -0.3649 0.2033
N 0.1619 0.6789 -0.2799
H -0.1873 -1.4881 -2.1507
H 0.5034 1.3442 0.3942
N -1.2609 -1.0179 3.6651

Rotational constants (GHz): 3.394, 0.571, 0.506